Calculated positions (Å) and forces (kJ/mol/Å, ±0.9), distorted molecules. Atoms in the order of the SMILES, hydrogens last

C#CCC[C@H](Cl)C=C

Energy above the relaxed shape: 62.2 kJ/mol

atom x y z Fx Fy Fz
C1 -2.820 -1.522 0.308 310.5 626.6 -148.4
C2 -2.254 -0.418 0.057 -320.7 -482.2 124.4
C3 -1.804 0.904 -0.226 153.1 20.3 -247.7
C4 -0.292 0.843 -0.633 31.2 -16.1 -38.2
C5 0.587 0.196 0.448 101.1 307.0 -0.7
Cl6 0.629 1.395 1.928 -20.6 -62.9 -63.3
C7 2.020 0.113 0.015 73.2 -97.4 -14.7
C8 2.690 -1.067 0.007 -201.6 82.9 56.6
H9 -3.086 -2.459 0.568 -76.9 -227.6 56.8
H10 -1.892 1.554 0.584 -16.5 84.3 152.7
H11 -2.372 1.380 -1.052 20.7 -47.5 31.9
H12 0.094 1.857 -0.914 -28.5 -80.8 45.6
H13 -0.093 0.185 -1.520 -64.5 50.1 49.0
H14 0.185 -0.681 0.868 -34.5 -109.2 24.0
H15 2.547 1.030 -0.322 -68.7 -55.6 25.5
H16 3.685 -1.097 -0.353 70.1 -34.1 -13.1
H17 2.150 -1.955 0.388 72.7 42.2 -40.4

N#C/C=C/C=C/S

Energy above the relaxed shape: 23.1 kJ/mol

atom x y z Fx Fy Fz
N1 0.120 -0.870 4.072 3.3 182.5 -352.5
C2 0.154 -0.328 2.999 1.6 -218.7 409.9
C3 0.264 0.290 1.745 -70.1 -98.4 -115.6
C4 -0.073 -0.344 0.586 63.8 -39.1 105.0
C5 0.055 0.271 -0.708 -100.0 -68.6 -0.7
C6 -0.344 -0.432 -1.791 82.8 106.4 -106.5
S7 -0.278 0.190 -3.460 -19.9 -43.9 49.7
H8 0.587 1.286 1.719 40.0 124.4 4.7
H9 -0.348 -1.413 0.668 -1.5 74.3 -28.1
H10 0.303 1.326 -0.770 13.7 -15.3 -4.0
H11 -0.606 -1.477 -1.776 -14.8 -5.6 24.5
H12 0.135 1.429 -3.183 1.4 1.8 13.8

COC(=O)/C=C/C=C/[C@H]1CO1

Energy above the relaxed shape: 855.4 kJ/mol

atom x y z Fx Fy Fz
C1 -3.227 0.847 3.463 -475.3 -165.5 545.2
O2 -2.999 0.338 2.143 -1554.5 260.4 352.4
C3 -1.896 0.343 2.022 2390.7 -300.8 -77.1
O4 -0.913 0.320 2.944 -404.2 101.4 -203.6
C5 -1.337 0.039 0.730 216.4 13.2 -579.8
C6 0.042 -0.135 0.152 -711.1 181.5 1399.5
C7 0.427 -0.201 -1.023 -351.4 -94.3 -1095.6
C8 1.567 -0.611 -1.493 473.0 60.4 -64.9
C9 1.907 -0.667 -3.012 1400.3 -252.0 1294.5
C10 3.408 -0.212 -3.240 -631.1 -448.5 -404.5
O11 3.137 -1.694 -3.102 -192.7 299.3 -136.8
H12 -2.986 -0.008 4.276 -76.9 153.3 -216.4
H13 -4.355 1.051 3.449 141.2 -66.6 11.3
H14 -2.875 1.715 4.092 107.4 -21.7 -236.8
H15 -2.061 0.138 -0.100 -1.0 -21.2 30.7
H16 0.656 -0.137 1.019 135.7 -22.4 37.5
H17 -0.514 -0.177 -1.778 205.5 15.8 109.9
H18 2.394 -0.538 -0.596 -131.6 -75.5 -274.7
H19 1.262 -0.477 -3.576 -909.7 175.6 -890.9
H20 3.491 0.119 -4.265 68.4 -6.9 -1.3
H21 3.991 0.101 -2.538 301.1 214.9 401.3

C=C(C)c1nccc(-c2ccc(OC)cc2)n1

Energy above the relaxed shape: 790.8 kJ/mol

atom x y z Fx Fy Fz
C1 -3.980 2.839 0.991 -1306.4 1014.7 344.1
C2 -3.342 1.970 0.579 1084.7 -1065.5 -204.8
C3 -3.780 0.697 0.067 -116.3 -128.4 -447.4
C4 -1.849 2.094 0.948 -81.6 -639.9 -593.9
N5 -1.299 3.135 1.326 105.3 619.5 328.5
C6 -0.033 3.372 1.562 224.1 -706.0 -133.1
C7 0.943 2.142 1.312 -1505.1 114.7 -119.7
C8 0.255 1.077 0.668 -48.3 22.5 -73.0
C9 1.104 -0.064 0.168 -379.6 50.6 -43.9
C10 2.351 -0.297 0.588 276.6 265.9 286.0
C11 3.165 -1.308 0.183 215.1 -84.8 24.4
C12 2.633 -2.190 -0.664 -414.4 -516.0 -627.6
O13 3.247 -3.404 -1.202 566.9 811.5 804.8
C14 2.844 -4.290 -1.966 -642.3 -128.8 -617.1
C15 1.296 -2.052 -1.291 41.0 385.2 463.7
C16 0.493 -0.958 -0.703 591.9 -303.7 -96.7
N17 -1.178 1.035 0.321 379.8 126.8 330.6
H18 -3.589 3.671 1.442 56.2 192.4 96.4
H19 -5.131 2.748 0.782 189.7 72.5 77.2
H20 -4.945 0.620 0.045 203.0 26.2 -20.8
H21 -3.294 0.670 -1.081 -163.5 -26.1 254.3
H22 -3.396 -0.223 0.488 25.7 24.1 48.6
H23 0.419 4.161 2.057 -4.4 201.6 43.7
H24 1.819 2.334 1.367 1057.8 143.8 82.2
H25 2.807 0.420 1.357 -69.7 -100.4 -117.7
H26 4.219 -1.448 0.454 -62.9 25.6 29.8
H27 2.474 -3.691 -2.997 66.3 -188.3 141.2
H28 1.860 -4.666 -1.549 86.7 -95.1 -79.6
H29 3.627 -4.962 -2.229 19.3 -86.0 -0.9
H30 0.731 -2.709 -1.886 21.0 -102.2 -74.4
H31 -0.439 -0.954 -1.020 -417.0 73.6 -105.1

CC(=O)C/C(O)=C\C(=O)O

Energy above the relaxed shape: 196.3 kJ/mol

atom x y z Fx Fy Fz
C1 -0.462 1.451 2.454 99.7 109.0 -524.7
C2 -0.528 0.079 1.786 -161.5 232.3 163.8
O3 -1.376 -0.689 2.212 70.7 -63.9 -66.8
C4 0.392 -0.084 0.614 -240.2 -703.0 370.2
C5 -0.122 -1.083 -0.321 -134.5 -127.8 -577.3
O6 -0.885 -2.145 0.097 247.5 63.5 -431.4
C7 0.071 -1.000 -1.791 -184.8 -270.8 582.8
C8 0.795 0.001 -2.361 163.2 529.2 -149.1
O9 1.281 1.071 -1.862 -82.6 -299.3 -94.9
O10 0.774 -0.116 -3.740 -15.1 -94.6 127.7
H11 0.553 1.750 2.635 38.4 13.7 49.9
H12 -1.155 1.640 3.170 -157.0 -2.5 239.3
H13 -0.791 2.211 1.564 75.9 -159.0 169.6
H14 1.142 -0.717 1.096 100.8 59.0 10.4
H15 0.696 0.725 0.210 225.4 518.7 -256.9
H16 -1.160 -2.004 0.944 -126.9 77.1 397.2
H17 -0.388 -1.750 -2.435 20.1 14.2 42.7
H18 1.244 0.644 -4.032 61.2 104.3 -52.5

N#C[C@](N)(CBr)c1ccc(F)cc1

Energy above the relaxed shape: 48.4 kJ/mol

atom x y z Fx Fy Fz
N1 0.981 2.774 1.778 32.2 -221.9 -174.9
C2 1.099 1.830 1.071 -35.2 281.5 244.6
C3 1.199 0.621 0.280 -30.3 -55.8 -182.6
N4 2.166 -0.348 0.722 27.7 -2.7 289.4
C5 1.584 0.991 -1.166 36.5 61.7 66.1
Br6 3.312 1.888 -1.202 3.7 -4.0 -14.0
C7 -0.147 -0.044 0.151 -171.2 -107.7 18.6
C8 -0.249 -1.439 -0.136 108.7 80.8 -27.9
C9 -1.448 -2.066 -0.340 -85.9 -20.5 42.3
C10 -2.614 -1.293 -0.171 128.5 -342.9 -117.8
F11 -3.763 -1.908 -0.380 -97.2 -23.8 4.6
C12 -2.559 -0.009 0.089 -242.4 352.8 100.7
C13 -1.364 0.636 0.281 174.3 106.5 11.8
H14 1.911 -0.572 1.743 53.5 14.7 -186.8
H15 3.054 0.157 0.807 -9.8 -36.4 -12.9
H16 0.893 1.677 -1.602 -43.4 41.7 -15.8
H17 1.655 0.113 -1.762 15.9 -68.3 -30.6
H18 0.663 -1.994 -0.277 12.8 -8.6 13.1
H19 -1.531 -3.145 -0.544 10.0 72.2 3.1
H20 -3.526 0.559 0.216 116.8 -65.9 -21.8
H21 -1.359 1.709 0.522 -5.0 -53.7 -8.8